Vibrations of O=C(O/C=C\B(O)O)c1nc(CS)c[nH]1, C7H9BN2O4S, computed (gas phase, harmonic)

Frequencies (harmonic, cm-1): 20, 33, 53, 59, 79, 96, 118, 157, 194, 237, 258, 278, 322, 336, 363, 402, 443, 512, 580, 604, 641, 658, 664, 685, 693, 722, 752, 780, 788, 790, 804, 823, 892, 981, 989, 995, 1012, 1034, 1042, 1064, 1109, 1176, 1210, 1226, 1264, 1299, 1322, 1342, 1416, 1430, 1437, 1471, 1498, 1542, 1597, 1684, 1790, 2706, 3079, 3135, 3187, 3230, 3281, 3650, 3810, 3855
Zero-point energy: 4.693 eV
Entropy at 298.15 K (vibrations below 60 cm^-1 counted as 60): 523.4 J/(mol K)
Rotational constants (GHz): 0.689, 0.304, 0.217